Molecules relaxed and distorted, computed positions (Å). Atoms in the order of the SMILES, hydrogens last

N#Cc1ccc(C[C@@H](Cl)C(F)(F)F)cc1

115.0 kcal/mol higher:
atom x y z
N1 3.680 1.757 -3.775
C2 2.744 1.412 -3.131
C3 1.859 0.871 -2.014
C4 2.137 -0.133 -1.268
C5 1.139 -0.750 -0.414
C6 -0.183 -0.308 -0.444
C7 -1.157 -0.907 0.505
C8 -1.003 -0.141 1.820
Cl9 -1.360 1.665 1.956
C10 -1.995 -0.976 2.936
F11 -3.272 -0.923 2.534
F12 -1.559 -2.162 2.976
F13 -1.898 -0.469 4.143
C14 -0.499 0.913 -1.262
C15 0.552 1.550 -2.156
H16 3.212 -0.627 -1.246
H17 1.400 -1.622 0.167
H18 -1.163 -1.759 0.685
H19 -2.057 -0.445 0.171
H20 0.064 -0.230 2.322
H21 -1.452 1.108 -1.263
H22 0.299 2.106 -2.861

Relaxed:
atom x y z
N1 3.621 1.840 -3.737
C2 2.815 1.403 -3.029
C3 1.820 0.858 -2.152
C4 2.149 -0.195 -1.296
C5 1.179 -0.717 -0.454
C6 -0.118 -0.204 -0.449
C7 -1.142 -0.763 0.498
C8 -0.995 -0.184 1.901
Cl9 -1.405 1.542 1.927
C10 -1.875 -0.917 2.900
F11 -3.159 -0.900 2.548
F12 -1.491 -2.200 2.967
F13 -1.775 -0.407 4.123
C14 -0.434 0.845 -1.311
C15 0.525 1.377 -2.161
H16 3.152 -0.595 -1.301
H17 1.434 -1.541 0.202
H18 -1.025 -1.845 0.570
H19 -2.150 -0.558 0.140
H20 0.030 -0.274 2.256
H21 -1.436 1.251 -1.312
H22 0.279 2.190 -2.827

C/C=C/C=N/C1CCC1

85.4 kcal/mol higher:
atom x y z
C1 0.468 -4.305 1.617
C2 0.212 -3.115 0.613
C3 0.202 -1.965 0.963
C4 0.116 -0.743 0.120
N5 -0.044 0.515 0.302
C6 -0.151 1.529 -0.685
C7 -1.360 2.440 -0.452
C8 -0.311 3.598 -1.096
C9 0.846 2.560 -0.712
H10 0.476 -3.835 2.487
H11 1.270 -4.889 1.371
H12 -0.446 -4.927 1.510
H13 0.231 -3.477 -0.487
H14 0.534 -1.623 1.915
H15 -0.109 -1.142 -1.135
H16 -0.137 0.914 -1.562
H17 -1.430 2.723 0.510
H18 -2.229 2.247 -1.112
H19 -0.602 3.609 -2.171
H20 -0.443 4.439 -0.543
H21 1.099 2.809 0.222
H22 1.697 2.456 -1.366

Relaxed:
atom x y z
C1 0.478 -4.271 1.535
C2 0.289 -3.137 0.584
C3 0.243 -1.847 0.938
C4 0.058 -0.781 -0.035
N5 0.012 0.443 0.317
C6 -0.172 1.423 -0.720
C7 -1.317 2.437 -0.519
C8 -0.383 3.535 -1.071
C9 0.807 2.616 -0.723
H10 0.566 -3.915 2.559
H11 1.375 -4.838 1.288
H12 -0.361 -4.966 1.483
H13 0.183 -3.388 -0.468
H14 0.343 -1.544 1.973
H15 -0.038 -1.082 -1.086
H16 -0.229 0.966 -1.717
H17 -1.497 2.569 0.547
H18 -2.259 2.243 -1.028
H19 -0.497 3.656 -2.147
H20 -0.420 4.514 -0.599
H21 1.161 2.791 0.292
H22 1.655 2.574 -1.404